Reaction energies, computed (isolated molecules, 298.15 K, ±0.5 kcal/mol)

reaction: type | reaction enthalpy (kcal/mol) | Gibbs energy of reaction (kcal/mol) | log10 K
C=C=CCP(C)C + chlorine, ClCl = C=C=CC(Cl)P(C)C + hydrogen chloride, Cl: chlorination of a saturated carbon | -28.5 | -27.9 | 20.4
C=C=CCP(C)C + chlorine, ClCl = C=C=CCP(C)CCl + hydrogen chloride, Cl: chlorination of a saturated carbon | -27.0 | -26.3 | 19.3
C=C=CCP(C)C + bromine, BrBr = CP(C)CC=C(Br)CBr: addition of bromine to the C=C bond | -39.8 | -27.6 | 20.2
C=C=CCP(C)C + hydrogen, [H][H] = CC=CCP(C)C: hydrogenation of the C=C bond | -41.4 | -32.8 | 24.0
C=C=CCP(C)C + hydrogen chloride, Cl = C=C(Cl)CCP(C)C: addition of hydrogen chloride to the C=C bond | -25.5 | -14.4 | 10.6
C=C=CCP(C)C + methane, C = allene, C=C=C + CCP(C)C: exchange of groups with methane | 5.1 | 4.3 | -3.1
C=C=CCP(C)C + water, O = CP(C)CC=CCO: addition of water to the C=C bond | -19.0 | -7.8 | 5.7
C=C=CCP(C)C + hydrogen bromide, Br = CP(C)CC=CCBr: addition of hydrogen bromide to the C=C bond | -28.1 | -17.0 | 12.5